Enthalpies of isomers (computed, gas phase, 298.15 K):

**C9H14NP (±2 kJ/mol)**

isomer	enthalpy above the lowest of these (kJ/mol)
CP(C)CCc1ccncc1	0.0
CP(C)/C=C\[C@H]1C[C@@H]1CC#N	144.4

**C6H11FN2 (±0.8 kJ/mol)**

isomer	enthalpy above the lowest of these (kJ/mol)
C=C[C@H](CF)N/C=C\N	0.0
C=C[C@H](CF)N/C=C/N	11.7